Calculated enthalpies of isomers of C5H9FNP (isolated molecules, 298.15 K, machine-learned potential, ±0.4 kcal/mol):

isomer: relative enthalpy (kcal/mol)
CP(C)[C@@H](F)CC#N: 0.0
CP(C)/C=C\C=N\F: 50.6